## Isomers, calculated (isolated molecules, 298.15 K)

### C14H22N4O3 (±0.3 kcal/mol)

isomer: relative enthalpy (kcal/mol)
- C/C(=N/[C@@H]1OC[C@H](C(N)=O)C[C@]1(C)CCO)c1cc[nH]n1: 0.3
- C/C(=N/[C@@H]1OC[C@@H](C(N)=O)C[C@@]1(C)CCO)c1cc[nH]n1: 0.2
- C/C(=N/[C@@H]1OC[C@@H](C(N)=O)C[C@]1(C)CCO)c1cc[nH]n1: 0.2
- C/C(=N/[C@@H]1OC[C@H](C(N)=O)C[C@@]1(C)CCO)c1cc[nH]n1: 0.0

### C7H12ClNO2 (±0.2 kcal/mol)

- O[C@@H]1CC[C@@H]2O[C@@H](Cl)C[C@H]2N1: 4.0
- O[C@@H]1CC[C@H]2O[C@@H](Cl)C[C@@H]2N1: 4.0
- O[C@@H]1CC[C@@H]2O[C@H](Cl)C[C@@H]2N1: 2.2
- O[C@@H]1CC[C@@H]2O[C@@H](Cl)C[C@@H]2N1: 0.0

### C7H12FN7O3 (±0.3 kcal/mol)

- O=[N+]([O-])[C@@]1(F)[C@H](NO)CNC[C@H]1Nc1ncn[nH]1: 2.9
- O=[N+]([O-])[C@@]1(F)[C@@H](NO)CNC[C@H]1Nc1ncn[nH]1: 2.5
- O=[N+]([O-])[C@@]1(F)[C@@H](NO)CNC[C@@H]1Nc1ncn[nH]1: 1.5
- O=[N+]([O-])[C@]1(F)[C@@H](NO)CNC[C@H]1Nc1ncn[nH]1: 0.0

### C7H11NOS (±0.5 kcal/mol)

- C=C(C)/C=C/C=N/[S@@](C)=O: 31.2
- CSCC#CCNC(C)=O: 23.2
- CS[C@@H]1C(=O)N[C@H]1C1CC1: 18.6
- NC(=O)C(=S)CC1CCC1: 6.9
- C=C[C@@H]1CCN(S)C(=O)C1: 6.5
- CS[C@@H]1CCC[C@@H](C#N)O1: 4.1
- NCc1ccc(CCO)s1: 0.1
- C=C(C)C(=S)CNC(C)=O: 0.0

### C5H13NO3SSi (±0.2 kcal/mol)

- CO/C(C[SiH3])=N\CS(C)(=O)=O: 4.1
- CO/C(C[SiH3])=N/CS(C)(=O)=O: 0.0

### C9H12N2O2 (±0.6 kcal/mol)

- CONC(=O)NCc1ccccc1: 46.8
- O=C(Nc1ccco1)NC1CCC1: 37.0
- O=C(NCCO)Nc1ccccc1: 5.9
- Cc1ccc(NC(=O)NCO)cc1: 0.0

### C13H19N (±0.2 kcal/mol)

- CC[C@@H]1c2ccc(C)cc2[C@@H]1CNC: 1.4
- CC[C@@H]1c2ccc(C)cc2[C@H]1CNC: 0.0

### C10H15NO3 (±0.2 kcal/mol)

- COCC[C@@H](O)[C@@H](O)c1ccncc1: 1.9
- COCC[C@@H](O)[C@H](O)c1ccncc1: 0.0